# Calculated isomers (isolated molecules, 298.15 K, ±1.2 kJ/mol)

## C2HNO3

isomer: relative enthalpy (kJ/mol)
O=C=C[N+](=O)[O-]: 136
O=C(O)C#[N+][O-]: 0

## C10H19NO4

CCO[C@H]1CCOCC[C@H](NC(C)=O)O1: 6
CCO[C@H]1CCOCC[C@@H](NC(C)=O)O1: 0

## C16H32FN3O

CCO[C@H]1C[C@H]2NCC[C@H](NC)[C@H]2N[C@@H](F)[C@H]1C(C)(C)C: 37
CCO[C@H]1C[C@@H]2NCC[C@H](NC)[C@H]2N[C@@H](F)[C@H]1C(C)(C)C: 21
CCO[C@H]1C[C@H]2NCC[C@@H](NC)[C@H]2N[C@@H](F)[C@@H]1C(C)(C)C: 17
CCO[C@H]1C[C@H]2NCC[C@@H](NC)[C@@H]2N[C@H](F)[C@@H]1C(C)(C)C: 0

## C9H19N5O3

NN[C@H]1O[C@H](NO)[C@H]2[C@@H](CC[C@H]2C(N)=O)[C@H]1N: 23
NN[C@H]1O[C@H](NO)[C@H]2[C@@H](CC[C@H]2C(N)=O)[C@@H]1N: 17
NN[C@H]1O[C@H](NO)[C@H]2[C@@H](CC[C@@H]2C(N)=O)[C@@H]1N: 16
NN[C@H]1O[C@H](NO)[C@@H]2[C@H](CC[C@H]2C(N)=O)[C@H]1N: 0